Reaction thermochemistry, computed (gas phase, 298.15 K, ±3 kJ/mol):

| reaction | type | ΔH (kJ/mol) |
| --- | --- | --- |
| CC#CCC(=O)N=[N+]=[N-] + C#C -> CC#CCC(=O)n1ccnn1 | addition of acetylene to the azide | -252 |
| CN(C)c1cccc2cc(C#N)[nH]c12 + ClCl -> CN(CCl)c1cccc2cc(C#N)[nH]c12 + Cl | chlorination of a saturated carbon | -136 |
| C=CCC(O)CC#N + BrBr -> N#CCC(O)CC(Br)CBr | addition of bromine to the C=C bond | -120 |
| CCCSC(=O)CF + ClCl -> CCC(Cl)SC(=O)CF + Cl | chlorination of a saturated carbon | -111 |
| O=C(O)Nc1nnno1 + CO -> COC(=O)Nc1nnno1 + O | esterification with methanol | -17 |
| C#CCC(=O)c1cccc(Br)c1 + C -> C#C + CCC(=O)c1cccc(Br)c1 | exchange of groups with methane | 18 |